## Reaction thermochemistry, calculated (gas phase, 298.15 K, ±0.03 eV)

{"reaction": "O=S(=O)(O)Oc1ccc(CO)cc1 + C (methane) → CO (methanol) + Cc1ccc(OS(=O)(=O)O)cc1", "type": "exchange of groups with methane", "heat_of_reaction_ev": 0.187}
{"reaction": "O=S(=O)(O)Oc1ccc(CO)cc1 + O[N+](=O)[O-] (nitric acid) → O=[N+]([O-])c1cc(OS(=O)(=O)O)ccc1CO + O (water)", "type": "nitration of the aromatic ring with nitric acid", "heat_of_reaction_ev": -1.150}
{"reaction": "O=S(=O)(O)Oc1ccc(CO)cc1 + ClCl (chlorine) → O=S(=O)(O)Oc1ccc(CO)c(Cl)c1 + Cl (hydrogen chloride)", "type": "chlorination of the aromatic ring", "heat_of_reaction_ev": -1.214}
{"reaction": "O=S(=O)(O)Oc1ccc(CO)cc1 → O=Cc1ccc(OS(=O)(=O)O)cc1 + [H][H] (hydrogen)", "type": "loss of hydrogen from the alcohol", "heat_of_reaction_ev": 0.632}
{"reaction": "O=S(=O)(O)Oc1ccc(CO)cc1 + O (water) → O=S(=O)(O)O + OCc1ccc(O)cc1", "type": "hydrolysis of the sulfonate or sulfate", "heat_of_reaction_ev": -0.035}
{"reaction": "O=S(=O)(O)Oc1ccc(CO)cc1 + ClCl (chlorine) → O=S(=O)(O)Oc1ccc(C(O)Cl)cc1 + Cl (hydrogen chloride)", "type": "chlorination of a saturated carbon", "heat_of_reaction_ev": -1.418}
{"reaction": "O=S(=O)(O)Oc1ccc(CO)cc1 + O[N+](=O)[O-] (nitric acid) → O=[N+]([O-])c1cc(CO)ccc1OS(=O)(=O)O + O (water)", "type": "nitration of the aromatic ring with nitric acid", "heat_of_reaction_ev": -1.198}
{"reaction": "O=S(=O)(O)Oc1ccc(CO)cc1 + ClCl (chlorine) → O=S(=O)(O)Oc1ccc(CO)cc1Cl + Cl (hydrogen chloride)", "type": "chlorination of the aromatic ring", "heat_of_reaction_ev": -1.218}
{"reaction": "CC(=O)Nc1ccon1 + O[N+](=O)[O-] (nitric acid) → CC(=O)Nc1nocc1[N+](=O)[O-] + O (water)", "type": "nitration of the aromatic ring with nitric acid", "heat_of_reaction_ev": -0.967}
{"reaction": "CC(=O)Nc1ccon1 + ClCl (chlorine) → CC(=O)Nc1nocc1Cl + Cl (hydrogen chloride)", "type": "chlorination of the aromatic ring", "heat_of_reaction_ev": -0.955}
{"reaction": "CC(=O)Nc1ccon1 + O[N+](=O)[O-] (nitric acid) → CC(=O)Nc1cc([N+](=O)[O-])on1 + O (water)", "type": "nitration of the aromatic ring with nitric acid", "heat_of_reaction_ev": -0.897}
{"reaction": "CC(=O)Nc1ccon1 + ClCl (chlorine) → O=C(CCl)Nc1ccon1 + Cl (hydrogen chloride)", "type": "chlorination of a saturated carbon", "heat_of_reaction_ev": -1.128}
{"reaction": "CC(=O)Nc1ccon1 + C (methane) → CC (ethane) + O=CNc1ccon1", "type": "exchange of groups with methane", "heat_of_reaction_ev": 0.398}
{"reaction": "CC(=O)Nc1ccon1 + ClCl (chlorine) → CC(=O)Nc1cc(Cl)on1 + Cl (hydrogen chloride)", "type": "chlorination of the aromatic ring", "heat_of_reaction_ev": -1.131}
{"reaction": "CC(=O)Nc1ccon1 + O (water) → CC(=O)O (acetic acid) + Nc1ccon1", "type": "hydrolysis of the C(=O)-N bond", "heat_of_reaction_ev": 0.078}
{"reaction": "CSN1CCC(F)CC1 + ClCl (chlorine) → FC1CCN(SCCl)CC1 + Cl (hydrogen chloride)", "type": "chlorination of a saturated carbon", "heat_of_reaction_ev": -1.168}
{"reaction": "CSN1CCC(F)CC1 + ClCl (chlorine) → CSN1CCC(F)(Cl)CC1 + Cl (hydrogen chloride)", "type": "chlorination of a saturated carbon", "heat_of_reaction_ev": -1.368}
{"reaction": "NC(=O)CS(=O)(=O)NCS + ClCl (chlorine) → NC(=O)C(Cl)S(=O)(=O)NCS + Cl (hydrogen chloride)", "type": "chlorination of a saturated carbon", "heat_of_reaction_ev": -1.036}
{"reaction": "NC(=O)CS(=O)(=O)NCS + C (methane) → CC(N)=O (acetamide) + CS(=O)(=O)NCS", "type": "exchange of groups with methane", "heat_of_reaction_ev": 0.096}
{"reaction": "NC(=O)CS(=O)(=O)NCS + O (water) → N (ammonia) + O=C(O)CS(=O)(=O)NCS", "type": "hydrolysis of the C(=O)-N bond", "heat_of_reaction_ev": 0.202}
{"reaction": "NC(=O)CS(=O)(=O)NCS + ClCl (chlorine) → NC(=O)CS(=O)(=O)NC(S)Cl + Cl (hydrogen chloride)", "type": "chlorination of a saturated carbon", "heat_of_reaction_ev": -1.171}
{"reaction": "NC(=O)CS(=O)(=O)NCS + C (methane) → CCS(=O)(=O)NCS + NC=O (formamide)", "type": "exchange of groups with methane", "heat_of_reaction_ev": 0.303}
{"reaction": "COC(=O)CC=CC(=O)CO + CN (methylamine) → CN=C(C=CCC(=O)OC)CO + O (water)", "type": "imine formation with methylamine", "heat_of_reaction_ev": -0.065}
{"reaction": "COC(=O)CC=CC(=O)CO + C#N (hydrogen cyanide) → COC(=O)CC=CC(O)(C#N)CO", "type": "addition of hydrogen cyanide to the carbonyl group", "heat_of_reaction_ev": -0.408}
{"reaction": "COC(=O)CC=CC(=O)CO + Br (hydrogen bromide) → COC(=O)CCC(Br)C(=O)CO", "type": "addition of hydrogen bromide to the C=C bond", "heat_of_reaction_ev": -0.584}
{"reaction": "COC(=O)CC=CC(=O)CO → COC(=O)CC=CC(=O)C=O + [H][H] (hydrogen)", "type": "loss of hydrogen from the alcohol", "heat_of_reaction_ev": 1.049}
{"reaction": "COC(=O)CC=CC(=O)CO + Cl (hydrogen chloride) → COC(=O)CCC(Cl)C(=O)CO", "type": "addition of hydrogen chloride to the C=C bond", "heat_of_reaction_ev": -0.540}
{"reaction": "COC(=O)CC=CC(=O)CO + C=CC=C (1,3-butadiene) → COC(=O)CC1CC=CCC1C(=O)CO", "type": "Diels-Alder reaction with 1,3-butadiene", "heat_of_reaction_ev": -1.721}
{"reaction": "COC(=O)CC=CC(=O)CO + NO (hydroxylamine) → COC(=O)CC=CC(CO)=NO + O (water)", "type": "oxime formation", "heat_of_reaction_ev": -0.413}
{"reaction": "COC(=O)CC=CC(=O)CO + O (water) → CO (methanol) + O=C(O)CC=CC(=O)CO", "type": "hydrolysis of the C(=O)-O bond", "heat_of_reaction_ev": 0.223}
{"reaction": "NN1CCC(S)C1 + ClCl (chlorine) → NN1CCC(S)C1Cl + Cl (hydrogen chloride)", "type": "chlorination of a saturated carbon", "heat_of_reaction_ev": -1.610}
{"reaction": "NN1CCC(S)C1 + ClCl (chlorine) → NN1CC(S)C(Cl)C1 + Cl (hydrogen chloride)", "type": "chlorination of a saturated carbon", "heat_of_reaction_ev": -1.267}
{"reaction": "CSc1ccc(C(C)=O)nn1 + C#N (hydrogen cyanide) → CSc1ccc(C(C)(O)C#N)nn1", "type": "addition of hydrogen cyanide to the carbonyl group", "heat_of_reaction_ev": -0.387}
{"reaction": "CSc1ccc(C(C)=O)nn1 + C (methane) → CC (ethane) + CSc1ccc(C=O)nn1", "type": "exchange of groups with methane", "heat_of_reaction_ev": 0.443}
{"reaction": "CSc1ccc(C(C)=O)nn1 + OO (hydrogen peroxide) → CC(=O)c1ccc(S(C)=O)nn1 + O (water)", "type": "oxidation of the sulfur atom with hydrogen peroxide", "heat_of_reaction_ev": -2.033}
{"reaction": "CSc1ccc(C(C)=O)nn1 + CO (methanol) → COC(C)(O)c1ccc(SC)nn1", "type": "addition of methanol to the carbonyl group", "heat_of_reaction_ev": -0.386}
{"reaction": "CSc1ccc(C(C)=O)nn1 + ClCl (chlorine) → CC(=O)c1ccc(SCCl)nn1 + Cl (hydrogen chloride)", "type": "chlorination of a saturated carbon", "heat_of_reaction_ev": -1.080}
{"reaction": "CSc1ccc(C(C)=O)nn1 + NO (hydroxylamine) → CSc1ccc(C(C)=NO)nn1 + O (water)", "type": "oxime formation", "heat_of_reaction_ev": -0.336}
{"reaction": "CSc1ccc(C(C)=O)nn1 + ClCl (chlorine) → CSc1cc(Cl)c(C(C)=O)nn1 + Cl (hydrogen chloride)", "type": "chlorination of the aromatic ring", "heat_of_reaction_ev": -1.001}
{"reaction": "CSc1ccc(C(C)=O)nn1 + O[N+](=O)[O-] (nitric acid) → CSc1nnc(C(C)=O)cc1[N+](=O)[O-] + O (water)", "type": "nitration of the aromatic ring with nitric acid", "heat_of_reaction_ev": -0.995}
{"reaction": "CC(=O)OC(C)CC1CO1 + ClCl (chlorine) → CC(=O)OC(C)C(Cl)C1CO1 + Cl (hydrogen chloride)", "type": "chlorination of a saturated carbon", "heat_of_reaction_ev": -1.265}
{"reaction": "CC(=O)OC(C)CC1CO1 + O (water) → CC(=O)OC(C)CC(O)CO", "type": "opening of the epoxide with water", "heat_of_reaction_ev": -1.122}
{"reaction": "CC(=O)OC(C)CC1CO1 + C (methane) → CCC1CO1 (ethyloxirane) + CCOC(C)=O (ethyl acetate)", "type": "exchange of groups with methane", "heat_of_reaction_ev": 0.274}
{"reaction": "CC(=O)OC(C)CC1CO1 + ClCl (chlorine) → CC(CC1CO1)OC(=O)CCl + Cl (hydrogen chloride)", "type": "chlorination of a saturated carbon", "heat_of_reaction_ev": -1.027}
{"reaction": "CC(=O)OC(C)CC1CO1 + O (water) → CC(=O)O (acetic acid) + CC(O)CC1CO1", "type": "hydrolysis of the C(=O)-O bond", "heat_of_reaction_ev": 0.123}
{"reaction": "NC1COCO1 + ClCl (chlorine) → NC1COC(Cl)O1 + Cl (hydrogen chloride)", "type": "chlorination of a saturated carbon", "heat_of_reaction_ev": -1.630}
{"reaction": "NC1COCO1 + ClCl (chlorine) → NC1OCOC1Cl + Cl (hydrogen chloride)", "type": "chlorination of a saturated carbon", "heat_of_reaction_ev": -1.421}
{"reaction": "N#Cc1nccc(Cc2ccccc2)n1 + O[N+](=O)[O-] (nitric acid) → N#Cc1nc(Cc2ccccc2)cc([N+](=O)[O-])n1 + O (water)", "type": "nitration of the aromatic ring with nitric acid", "heat_of_reaction_ev": -1.063}
{"reaction": "N#Cc1nccc(Cc2ccccc2)n1 + ClCl (chlorine) → N#Cc1nc(Cl)cc(Cc2ccccc2)n1 + Cl (hydrogen chloride)", "type": "chlorination of the aromatic ring", "heat_of_reaction_ev": -1.284}
{"reaction": "N#Cc1nccc(Cc2ccccc2)n1 + O[N+](=O)[O-] (nitric acid) → N#Cc1ncc([N+](=O)[O-])c(Cc2ccccc2)n1 + O (water)", "type": "nitration of the aromatic ring with nitric acid", "heat_of_reaction_ev": -0.989}
{"reaction": "N#Cc1nccc(Cc2ccccc2)n1 + ClCl (chlorine) → N#Cc1nccc(Cc2ccccc2Cl)n1 + Cl (hydrogen chloride)", "type": "chlorination of the aromatic ring", "heat_of_reaction_ev": -1.303}
{"reaction": "N#Cc1nccc(Cc2ccccc2)n1 + O (water) → NC(=O)c1nccc(Cc2ccccc2)n1", "type": "addition of water to the C≡N bond", "heat_of_reaction_ev": -0.963}
{"reaction": "N#Cc1nccc(Cc2ccccc2)n1 + C (methane) → C#N (hydrogen cyanide) + Cc1nccc(Cc2ccccc2)n1", "type": "exchange of groups with methane", "heat_of_reaction_ev": 0.052}
{"reaction": "N#Cc1nccc(Cc2ccccc2)n1 + ClCl (chlorine) → N#Cc1nccc(C(Cl)c2ccccc2)n1 + Cl (hydrogen chloride)", "type": "chlorination of a saturated carbon", "heat_of_reaction_ev": -1.156}
{"reaction": "CSc1cc(Br)c(SC)o1 + ClCl (chlorine) → CSc1oc(SC)c(Br)c1Cl + Cl (hydrogen chloride)", "type": "chlorination of the aromatic ring", "heat_of_reaction_ev": -1.105}
{"reaction": "CSc1cc(Br)c(SC)o1 + OO (hydrogen peroxide) → CSc1cc(Br)c(S(C)=O)o1 + O (water)", "type": "oxidation of the sulfur atom with hydrogen peroxide", "heat_of_reaction_ev": -1.997}
{"reaction": "CSc1cc(Br)c(SC)o1 + Cl (hydrogen chloride) → CSc1cc(Cl)c(SC)o1 + Br (hydrogen bromide)", "type": "exchange of bromine for chlorine", "heat_of_reaction_ev": 0.067}
{"reaction": "CSc1cc(Br)c(SC)o1 + ClCl (chlorine) → CSc1oc(SCCl)cc1Br + Cl (hydrogen chloride)", "type": "chlorination of a saturated carbon", "heat_of_reaction_ev": -1.141}
{"reaction": "CSc1cc(Br)c(SC)o1 + OO (hydrogen peroxide) → CSc1oc(S(C)=O)cc1Br + O (water)", "type": "oxidation of the sulfur atom with hydrogen peroxide", "heat_of_reaction_ev": -2.025}
{"reaction": "CSc1cc(Br)c(SC)o1 + O[N+](=O)[O-] (nitric acid) → CSc1oc(SC)c([N+](=O)[O-])c1Br + O (water)", "type": "nitration of the aromatic ring with nitric acid", "heat_of_reaction_ev": -1.063}
{"reaction": "CSc1cc(Br)c(SC)o1 + ClCl (chlorine) → CSc1cc(Br)c(SCCl)o1 + Cl (hydrogen chloride)", "type": "chlorination of a saturated carbon", "heat_of_reaction_ev": -1.147}
{"reaction": "CCNc1cccc([N+](=O)[O-])c1 + ClCl (chlorine) → CCNc1cccc([N+](=O)[O-])c1Cl + Cl (hydrogen chloride)", "type": "chlorination of the aromatic ring", "heat_of_reaction_ev": -1.013}
{"reaction": "CCNc1cccc([N+](=O)[O-])c1 + ClCl (chlorine) → CC(Cl)Nc1cccc([N+](=O)[O-])c1 + Cl (hydrogen chloride)", "type": "chlorination of a saturated carbon", "heat_of_reaction_ev": -1.465}
{"reaction": "CCNc1cccc([N+](=O)[O-])c1 + ClCl (chlorine) → CCNc1ccc(Cl)c([N+](=O)[O-])c1 + Cl (hydrogen chloride)", "type": "chlorination of the aromatic ring", "heat_of_reaction_ev": -0.958}
{"reaction": "CCNc1cccc([N+](=O)[O-])c1 + O[N+](=O)[O-] (nitric acid) → CCNc1cccc([N+](=O)[O-])c1[N+](=O)[O-] + O (water)", "type": "nitration of the aromatic ring with nitric acid", "heat_of_reaction_ev": -0.919}
{"reaction": "CCNc1cccc([N+](=O)[O-])c1 + 3 [H][H] (hydrogen) → CCNc1cccc(N)c1 + 2 O (water)", "type": "reduction of the nitro group with hydrogen", "heat_of_reaction_ev": -4.694}
{"reaction": "CCNc1cccc([N+](=O)[O-])c1 + ClCl (chlorine) → O=[N+]([O-])c1cccc(NCCCl)c1 + Cl (hydrogen chloride)", "type": "chlorination of a saturated carbon", "heat_of_reaction_ev": -1.234}
{"reaction": "CCNc1cccc([N+](=O)[O-])c1 + C (methane) → CC (ethane) + CNc1cccc([N+](=O)[O-])c1", "type": "exchange of groups with methane", "heat_of_reaction_ev": 0.197}
{"reaction": "CCNc1cccc([N+](=O)[O-])c1 + O[N+](=O)[O-] (nitric acid) → CCNc1cc([N+](=O)[O-])cc([N+](=O)[O-])c1 + O (water)", "type": "nitration of the aromatic ring with nitric acid", "heat_of_reaction_ev": -1.238}